Calculated bonds broken and formed (gas phase, 298.15 K, bond dissociation enthalpies in kJ/mol, machine-learned potential, ±1.9 kJ/mol)

C=COCC(=C)[SiH3] + Cl → C=COCCl + C=C[SiH3]
Broken: C-C in C=COCC(=C)[SiH3] 381, Cl-H in Cl 431
Formed: C-Cl in C=COCCl 346, C-H in C=C[SiH3] 429
ΔH = 812 - 775 = 37 kJ/mol